## Enthalpies of isomers (calculated, gas phase, 298.15 K, machine-learned potential, ±0.011 eV)

### C13H14N4O

isomer: ΔH relative to the lowest isomer listed (eV)
- C=C(C)/C(=C/c1ncco1)CCc1ncncn1: 0.000
- C=C(C)/C(=C\c1ncco1)CCc1ncncn1: 0.155

### C11H11ClO3

- O=C(Cc1ccc(Cl)cc1)[C@H](O)[C@H]1CO1: 0.000
- O=C(Cc1ccc(Cl)cc1)[C@H](O)[C@@H]1CO1: 0.059

### C5H9NO2S

- NC[C@H](O)/C=C\C(=O)S: 0.000
- NC[C@H](O)/C=C/C(=O)S: 0.003

### C12H22OS

- C[C@H]1S[C@]2(C)CC[C@]2(O)[C@@H]1C(C)(C)C: 0.000
- C[C@H]1S[C@]2(C)CC[C@]2(O)[C@H]1C(C)(C)C: 0.054
- C[C@H]1S[C@]2(C)CC[C@@]2(O)[C@@H]1C(C)(C)C: 0.817
- C[C@H]1S[C@]2(C)CC[C@@]2(O)[C@H]1C(C)(C)C: 1.324